## Reaction energies, computed (isolated molecules, 298.15 K, from a machine-learned potential, ±0.7 kcal/mol)

| reaction | ΔH (kcal/mol) | ΔG (kcal/mol) |
| --- | --- | --- |
| C=CCC(CN)C(=C)C + bromine (BrBr) → C=C(C)C(CN)CC(Br)CBr | -30.4 | -18.5 |
| C=CCC(CN)C(=C)C + 1,3-butadiene (C=CC=C) → C=C(C)C(CN)CC1CC=CCC1 | -38.7 | -23.7 |
| C=CCC(CN)C(=C)C + bromine (BrBr) → C=CCC(CN)C(C)(Br)CBr | -26.2 | -13.8 |
| C=CCC(CN)C(=C)C + chlorine (ClCl) → C=CCC(Cl)(CN)C(=C)C + hydrogen chloride (Cl) | -31.3 | -30.0 |
| CS(=O)(=O)CN=CCCl + chlorine (ClCl) → CS(=O)(=O)C(Cl)N=CCCl + hydrogen chloride (Cl) | -25.5 | -24.8 |
| CS(=O)(=O)CN=CCCl + water (O) → CS(=O)(=O)CN=CCO + hydrogen chloride (Cl) | 2.8 | 3.6 |
| CS(=O)(=O)CN=CCCl + hydrogen ([H][H]) → CS(=O)(=O)CNCCCl | -23.6 | -14.3 |
| CS(=O)(=O)CN=CCCl + methane (C) → C=NCS(C)(=O)=O + chloroethane (CCCl) | 5.9 | 3.9 |
| CC(=O)Nc1cc2ccc(CN)cc2o1 + chlorine (ClCl) → CC(=O)Nc1oc2cc(CN)ccc2c1Cl + hydrogen chloride (Cl) | -23.9 | -22.9 |
| CC(=O)Nc1cc2ccc(CN)cc2o1 + nitric acid (O[N+](=O)[O-]) → CC(=O)Nc1cc2ccc(CN)c([N+](=O)[O-])c2o1 + water (O) | -25.7 | -23.8 |
| CC(=O)Nc1cc2ccc(CN)cc2o1 + methane (C) → CC(=O)Nc1cc2ccc(C)cc2o1 + methylamine (CN) | 4.4 | 1.9 |
| CC(=O)Nc1cc2ccc(CN)cc2o1 + nitric acid (O[N+](=O)[O-]) → CC(=O)Nc1cc2cc([N+](=O)[O-])c(CN)cc2o1 + water (O) | -28.8 | -26.9 |
| O=P(O)(O)OCc1ccco1 + chlorine (ClCl) → O=P(O)(O)OC(Cl)c1ccco1 + hydrogen chloride (Cl) | -26.3 | -26.9 |
| O=P(O)(O)OCc1ccco1 + chlorine (ClCl) → O=P(O)(O)OCc1occc1Cl + hydrogen chloride (Cl) | -25.0 | -24.7 |
| O=P(O)(O)OCc1ccco1 + nitric acid (O[N+](=O)[O-]) → O=[N+]([O-])c1ccc(COP(=O)(O)O)o1 + water (O) | -25.8 | -24.1 |
| O=P(O)(O)OCc1ccco1 + methane (C) → methyl phosphate (COP(=O)(O)O) + 2-methylfuran (Cc1ccco1) | 3.0 | -0.6 |
| O=C(O)CCS(=O)(=O)O + methylamine (CN) → CNC(=O)CCS(=O)(=O)O + water (O) | -9.6 | -8.9 |
| O=C(O)CCS(=O)(=O)O + methane (C) → CCCS(=O)(=O)O + formic acid (O=CO) | 11.9 | 8.5 |
| O=C(O)CCS(=O)(=O)O + methane (C) → propionic acid (CCC(=O)O) + CS(=O)(=O)O | 5.2 | 1.5 |
| O=C(O)CCS(=O)(=O)O → CCS(=O)(=O)O + carbon dioxide (O=C=O) | -4.7 | -16.6 |
| CC(=O)N1CC(CN)CC1=O + chlorine (ClCl) → CC(=O)N1CC(CN)C(Cl)C1=O + hydrogen chloride (Cl) | -26.9 | -26.3 |
| CC(=O)N1CC(CN)CC1=O + methane (C) → ethane (CC) + NCC1CC(=O)N(C=O)C1 | 8.5 | 7.5 |
| CC(=O)N1CC(CN)CC1=O + chlorine (ClCl) → NCC1CC(=O)N(C(=O)CCl)C1 + hydrogen chloride (Cl) | -23.5 | -22.7 |
| CC(=O)N1CC(CN)CC1=O + methane (C) → CC(=O)N1CC(C)CC1=O + methylamine (CN) | 4.8 | 2.7 |
| C=CC(=O)OCCC(=O)O + 1,3-butadiene (C=CC=C) → O=C(O)CCOC(=O)C1CC=CCC1 | -39.4 | -24.2 |
| C=CC(=O)OCCC(=O)O + water (O) → O=C(O)CCOC(=O)CCO | -10.2 | 2.1 |
| C=CC(=O)OCCC(=O)O + methanol (CO) → C=CC(=O)OCCC(=O)OC + water (O) | -5.0 | -3.5 |
| C=CC(=O)OCCC(=O)O + chlorine (ClCl) → C=CC(=O)OC(Cl)CC(=O)O + hydrogen chloride (Cl) | -29.5 | -28.8 |
| ClN1CCN(C2CC2)CC1 + chlorine (ClCl) → ClC1CC1N1CCN(Cl)CC1 + hydrogen chloride (Cl) | -26.6 | -26.0 |
| ClN1CCN(C2CC2)CC1 + chlorine (ClCl) → ClC1CN(Cl)CCN1C1CC1 + hydrogen chloride (Cl) | -33.4 | -32.9 |
| ClN1CCN(C2CC2)CC1 + hydrogen ([H][H]) → CC(C)N1CCN(Cl)CC1 | -35.2 | -27.3 |
| ClN1CCN(C2CC2)CC1 + hydrogen ([H][H]) → CCCN1CCN(Cl)CC1 | -32.9 | -25.0 |
| C=CCOC(=O)c1cccc(CC)c1 + water (O) → allyl alcohol (C=CCO) + CCc1cccc(C(=O)O)c1 | 3.9 | 2.3 |
| C=CCOC(=O)c1cccc(CC)c1 + nitric acid (O[N+](=O)[O-]) → C=CCOC(=O)c1cc(CC)ccc1[N+](=O)[O-] + water (O) | -24.5 | -22.9 |
| C=CCOC(=O)c1cccc(CC)c1 + chlorine (ClCl) → C=CCOC(=O)c1cccc(C(C)Cl)c1 + hydrogen chloride (Cl) | -30.0 | -29.0 |
| C=CCOC(=O)c1cccc(CC)c1 + hydrogen chloride (Cl) → CCc1cccc(C(=O)OCCCCl)c1 | -16.6 | -5.1 |
| CC(=O)CC(=O)C1CO1 + water (O) → CC(O)(O)CC(=O)C1CO1 | -8.5 | 3.7 |
| CC(=O)CC(=O)C1CO1 + methanol (CO) → COC(O)(CC(C)=O)C1CO1 | -11.1 | 2.3 |
| CC(=O)CC(=O)C1CO1 + methylamine (CN) → CN=C(CC(C)=O)C1CO1 + water (O) | -1.5 | -0.9 |
| CC(=O)CC(=O)C1CO1 + hydrogen ([H][H]) → CC(=O)CC(O)C1CO1 | -17.6 | -9.2 |